Tautomers, computed (isolated molecules, 298.15 K, ±0.9 to 3 kJ/mol)

tautomer A: tautomer B; ΔH (A to B) (kJ/mol); ΔG (A to B) (kJ/mol)
CC#CCC(=O)Br: CC#CC=C(O)Br; 53.7; 55.3
COC(=O)c1cccc(C(=O)NCC(N)=O)c1: COC(=O)c1cccc(C(O)=NCC(=N)O)c1; 108.6; 107.9
COC(=O)c1cccc(C(=O)NCC(N)=O)c1: COC(=O)c1cccc(C(=O)NC=C(N)O)c1; 84.6; 86.3
COC(=O)c1cccc(C(=O)NCC(N)=O)c1: COC(=O)c1cccc(C(O)=NC=C(N)O)c1; 143.0; 144.4
COC(=O)c1cccc(C(=O)NCC(N)=O)c1: COC(=O)c1cccc(C(=O)NCC(=N)O)c1; 51.1; 53.0
C#CCOC(=O)NCOC: C#CCOC(O)=NCOC; 75.4; 78.7
CSC(=O)C[SiH3]: CSC(O)=C[SiH3]; 80.0; 81.8
CC(C)C1CC(Cc2ccccc2)CCC1=O: CC(C)C1=C(O)CCC(Cc2ccccc2)C1; 37.3; 36.0
CC(C)C1CC(Cc2ccccc2)CCC1=O: CC(C)C1CC(Cc2ccccc2)CC=C1O; 41.5; 41.3
NC=CS: N=CCS; 5.8; 5.8
NC=CS: NCC=S; 29.6; 30.2
O=C(O)CNC(=O)OCBr: OC(O)=CN=C(O)OCBr; 156.9; 157.7
O=C(O)CNC(=O)OCBr: O=C(O)CN=C(O)OCBr; 78.2; 82.1
O=C(O)CNC(=O)OCBr: O=C(NC=C(O)O)OCBr; 94.9; 97.0
NC(C(=O)NCBr)C1CC1: NC(=C(O)NCBr)C1CC1; 77.8; 79.5
NC(C(=O)NCBr)C1CC1: N=C(C1CC1)C(O)NCBr; 76.5; 76.7
NC(C(=O)NCBr)C1CC1: NC(=C1CC1)C(O)NCBr; 129.8; 129.8
NC(C(=O)NCBr)C1CC1: NC(C(O)=NCBr)C1CC1; 61.6; 61.5
C=CC(N)C(=O)OCC(C)(C)C: C=CC(N)=C(O)OCC(C)(C)C; 67.0; 67.9
C=CC(N)C(=O)OCC(C)(C)C: C=CC(=N)C(O)OCC(C)(C)C; 68.2; 69.4
NNC1COc2nn(CC=NO)nc2C1: NNC1COc2nn(CCN=O)nc2C1; 61.9; 60.5
C=CCOC(=O)COC(C)=O: C=CCOC(O)=COC(C)=O; 109.5; 111.0
C=CCOC(=O)COC(C)=O: C=CCOC(=O)COC(=C)O; 112.1; 116.4
C=CCOC(=O)COC(C)=O: C=CCOC(O)=COC(=C)O; 227.3; 228.9
Cc1ccc(S(=O)(=O)Nc2nnccc2C)c(C)c1: Cc1ccc(S(=O)(=O)N=c2[nH]nccc2C)c(C)c1; -15.1; -15.4